Enthalpies of isomers (calculated, isolated molecules, 298.15 K):

C6H8N2O (±0.018 eV)

isomer	ΔH relative to the lowest isomer listed (eV)
CC(=O)C[C@@H]1CN1C#N	0.000
N[N@@]1C[C@@H]1c1ccco1	1.060
C#C[C@@H]1C[N@]1NC(C)=O	1.802

C7H13F3N2O (±0.01 eV)

isomer	ΔH relative to the lowest isomer listed (eV)
C[C@@H]1CNC[C@H]1NCOC(F)(F)F	0.000
C[C@@H]1CNC[C@@H]1NCOC(F)(F)F	0.059

C10H13NO (±0.02 eV)

isomer	ΔH relative to the lowest isomer listed (eV)
CC(C)c1ccccc1C(N)=O	0.000
CCc1ccccc1NC(C)=O	0.123
c1ccc([C@@H]2CNCCO2)cc1	1.303
C/N=C(/CCO)c1ccccc1	1.330
Cc1ccc([C@@H]2O[C@H]2CN)cc1	1.769
C=CCOc1cccc(CN)c1	1.892

C18H19NO4 (±0.014 eV)

isomer	ΔH relative to the lowest isomer listed (eV)
CO[C@@H]1C[C@@H](OC)[C@]2(OC(=O)c3nccc4ccccc34)C[C@H]12	0.000
CO[C@H]1C[C@@H](OC)[C@@H]2C[C@]12OC(=O)c1nccc2ccccc12	0.033

C6H12N2O2 (±0.02 eV)

isomer	ΔH relative to the lowest isomer listed (eV)
NC(=O)N1CC[C@@H](CO)C1	0.000
CO[C@@H]1CC(=O)N(CN)C1	0.708
CC(=O)NC/C=N/CCO	0.769
COC(=O)C/N=C/CCN	1.096
NCCN(C=O)C[C@@H]1CO1	1.850
CC[C@@H]1CCN([N+](=O)[O-])C1	3.632

C15H11NO (±0.012 eV)

isomer	ΔH relative to the lowest isomer listed (eV)
N#Cc1ccc(/C=C\Oc2ccccc2)cc1	0.000
N#Cc1ccc(/C=C/Oc2ccccc2)cc1	0.033